Bond strengths, computed (gas phase, 298.15 K, ±2 kJ/mol):

**CC(=O)CC(N)CF**

bond	radicals formed	bond dissociation enthalpy (kJ/mol)
C-F	[CH2]C(N)CC(C)=O + fluorine atom, [F]	475.5
N-H	CC(=O)CC([NH])CF + hydrogen atom, [H]	429.6
C-H	CC(=O)CC(N)[CH]F + hydrogen atom, [H]	422.9
C-H	[CH2]C(=O)CC(N)CF + hydrogen atom, [H]	405.4
C-H	CC(=O)[CH]C(N)CF + hydrogen atom, [H]	391.1
C-H	CC(=O)C[C](N)CF + hydrogen atom, [H]	382.4
C-N	CC(=O)C[CH]CF + amino radical, [NH2]	370.2
C-C	methyl radical, [CH3] + NC(CF)C[C]=O	357.8
C-C	CC(=O)C[CH]N + [CH2]F	357.5
C-C	acetyl radical, C[C]=O + [CH2]C(N)CF	355.0
C-C	[CH2]C(C)=O + N[CH]CF	323.9

**COC(=O)c1ccncc1C=O**

bond	radicals formed	bond dissociation enthalpy (kJ/mol)
C-H	COC(=O)c1[c]cncc1C=O + hydrogen atom, [H]	478.3
C-H	COC(=O)c1ccn[c]c1C=O + hydrogen atom, [H]	453.0
C-H	COC(=O)c1c[c]ncc1C=O + hydrogen atom, [H]	451.9
C-C	CO[C]=O + O=Cc1[c]ccnc1	429.8
C-O	methoxy radical, C[O] + O=[C]c1ccncc1C=O	419.0
C-H	[CH2]OC(=O)c1ccncc1C=O + hydrogen atom, [H]	417.4
C-C	COC(=O)c1[c]cncc1 + formyl radical, [CH]=O	399.2
C-H	COC(=O)c1ccncc1[C]=O + hydrogen atom, [H]	375.2
C-O	methyl radical, [CH3] + [O]C(=O)c1ccncc1C=O	371.3